Reaction thermochemistry (computed, gas phase, 298.15 K, ±2 to 5 kJ/mol):

reaction: ΔH (kJ/mol), ΔG (kJ/mol)
- C1NC2SCCC2CS1 + OO = O=S1CCC2CSCNC21 + O: -214, -209
- CS(=O)(=O)CNC(=O)OCC(N)=O + O = CS(=O)(=O)CNC(=O)OCC(=O)O + N: -1, -1
- C[Si](C)(C)c1ccc(OC(F)(F)F)o1 + O[N+](=O)[O-] = C[Si](C)(C)c1oc(OC(F)(F)F)cc1[N+](=O)[O-] + O: -118, -110
- C=CCN(c1ccc(Cl)cn1)C1CCCC2SCNCC21 + C=CC=C = Clc1ccc(N(CC2CC=CCC2)C2CCCC3SCNCC32)nc1: -156, -92
- CC(=O)ON(C(=O)O)C1CO1 + O = CC(=O)ON(C(=O)O)C(O)CO: -120, -71
- CSC1CCCC(SC)C1 + ClCl = CSC1CCCC(SC)C1Cl + Cl: -124, -119
- CC(NC(=O)CBr)n1nnnc1C(=O)OC(C#N)S(C)(=O)=O + O = CC(NC(=O)CBr)n1nnnc1C(=O)OC(C(N)=O)S(C)(=O)=O: -106, -56
- C=CC(N)N=C=O + C = C=C + CC(N)N=C=O: 14, 10